## Bond lengths and angles, computed (gas phase, atoms numbered as in the SMILES, hydrogens last)

### CC(=O)O[C@@H](CC1CC1)[N+](=O)[O-]

bond: length (Å)
C1-C2: 1.493
C2=O3: 1.198
C2-O4: 1.370
O4-C5: 1.393
C5-C6: 1.514
C6-C7: 1.504
C7-C8: 1.504
C8-C9: 1.503
C5-N10: 1.525
N10=O11: 1.220
N10-O12: 1.214
C9-C7: 1.501
C1-H13: 1.083
C1-H14: 1.088
C1-H15: 1.087
C5-H16: 1.086
C6-H17: 1.090
C6-H18: 1.091
C7-H19: 1.081
C8-H20: 1.079
C8-H21: 1.080
C9-H22: 1.080
C9-H23: 1.079

angle: value (degrees)
C1-C2-O3: 127.0
C1-C2-O4: 110.5
O3-C2-O4: 122.5
C2-O4-C5: 115.0
O4-C5-C6: 109.5
O4-C5-N10: 109.2
C6-C5-N10: 108.9
C5-C6-C7: 113.6
C6-C7-C8: 119.4
C6-C7-C9: 118.5
C8-C7-C9: 60.0
C7-C8-C9: 59.9
C8-C9-C7: 60.1
C5-N10-O11: 114.6

### Cc1ccc(/C=C(/O)Cc2ccncc2)cc1

bond: length (Å)
C1-C2: 1.502
C2:C3: 1.395
C3:C4: 1.389
C4:C5: 1.398
C5-C6: 1.475
C6=C7: 1.340
C7-O8: 1.367
C7-C9: 1.498
C9-C10: 1.509
C10:C11: 1.389
C11:C12: 1.391
C12:N13: 1.334
N13:C14: 1.337
C14:C15: 1.388
C5:C16: 1.397
C16:C17: 1.390
C17:C2: 1.394
C15:C10: 1.393
C1-H18: 1.088
C1-H19: 1.089
C1-H20: 1.091
C3-H21: 1.083
C4-H22: 1.082
C6-H23: 1.087
O8-H24: 0.961
C9-H25: 1.090
C9-H26: 1.086
C11-H27: 1.081
C12-H28: 1.083
C14-H29: 1.083
C15-H30: 1.083
C16-H31: 1.082
C17-H32: 1.083

angle: value (degrees)
C1-C2-C3: 121.0
C1-C2-C17: 121.0
C3-C2-C17: 117.9
C2-C3-C4: 121.1
C3-C4-C5: 121.0
C4-C5-C6: 119.8
C4-C5-C16: 117.9
C6-C5-C16: 122.4
C5-C6-C7: 125.6
C6-C7-O8: 123.0
C6-C7-C9: 126.7
O8-C7-C9: 110.2
C7-C9-C10: 110.5
C9-C10-C11: 122.3

### COc1ccc(N(C(=O)O)[N+](=O)[O-])cc1

bond: length (Å)
C1-O2: 1.417
O2-C3: 1.353
C3:C4: 1.398
C4:C5: 1.381
C5:C6: 1.391
C6-N7: 1.433
N7-C8: 1.440
C8=O9: 1.192
C8-O10: 1.315
N7-N11: 1.392
N11=O12: 1.205
N11-O13: 1.234
C6:C14: 1.381
C14:C15: 1.392
C15:C3: 1.393
C1-H16: 1.091
C1-H17: 1.084
C1-H18: 1.091
C4-H19: 1.080
C5-H20: 1.081
O10-H21: 0.980
C14-H22: 1.081
C15-H23: 1.078

angle: value (degrees)
C1-O2-C3: 117.1
O2-C3-C4: 115.5
O2-C3-C15: 124.3
C4-C3-C15: 120.2
C3-C4-C5: 120.0
C4-C5-C6: 119.6
C5-C6-N7: 119.6
C5-C6-C14: 120.8
N7-C6-C14: 119.6
C6-N7-C8: 118.7
C6-N7-N11: 116.1
C8-N7-N11: 125.2
N7-C8-O9: 118.0
N7-C8-O10: 117.0

### CC(=O)O[C@@H](O)/C=C/C(=O)P(C)C

bond: length (Å)
C1-C2: 1.496
C2=O3: 1.208
C2-O4: 1.345
O4-C5: 1.449
C5-O6: 1.378
C5-C7: 1.492
C7=C8: 1.334
C8-C9: 1.482
C9=O10: 1.217
C9-P11: 1.869
P11-C12: 1.844
P11-C13: 1.826
C1-H14: 1.084
C1-H15: 1.089
C1-H16: 1.087
C5-H17: 1.093
O6-H18: 0.963
C7-H19: 1.084
C8-H20: 1.082
C12-H21: 1.090
C12-H22: 1.088
C12-H23: 1.089
C13-H24: 1.089
C13-H25: 1.089
C13-H26: 1.088

angle: value (degrees)
C1-C2-O3: 125.4
C1-C2-O4: 111.6
O3-C2-O4: 122.9
C2-O4-C5: 113.9
O4-C5-O6: 111.6
O4-C5-C7: 105.2
O6-C5-C7: 111.0
C5-C7-C8: 123.5
C7-C8-C9: 122.9
C8-C9-O10: 120.0
C8-C9-P11: 118.6
O10-C9-P11: 121.4
C9-P11-C12: 97.9
C9-P11-C13: 97.6